**Conformers (calculated, isolated molecules, atoms numbered as in the SMILES, hydrogens last, ±0.4 kJ/mol)**

COC/C=N/C(=O)CC(=O)OC

conformer	shape	energy above the lowest (kJ/mol)
1	C1-O2-C3-C4 -69°; O2-C3-C4-N5 139°; C4-N5-C6-O7 -62°; N5-C6-C8-C9 -66°; C6-C8-C9-O10 -9°	0.0
2	C1-O2-C3-C4 177°; O2-C3-C4-N5 145°; C4-N5-C6-O7 -71°; N5-C6-C8-C9 -75°; C6-C8-C9-O10 -9°	3.3
3	C1-O2-C3-C4 -76°; O2-C3-C4-N5 0°; C4-N5-C6-O7 -67°; N5-C6-C8-C9 -71°; C6-C8-C9-O10 -11°	3.5
4	C1-O2-C3-C4 -70°; O2-C3-C4-N5 140°; C4-N5-C6-O7 -53°; N5-C6-C8-C9 -53°; C6-C8-C9-O10 139°	5.2
5	C1-O2-C3-C4 77°; O2-C3-C4-N5 1°; C4-N5-C6-O7 -57°; N5-C6-C8-C9 -60°; C6-C8-C9-O10 -22°	5.3

COC/C=N\C(=O)CC(=O)OC

conformer	shape	energy above the lowest (kJ/mol)
1	C1-O2-C3-C4 -138°; O2-C3-C4-N5 28°; C4-N5-C6-O7 78°; N5-C6-C8-C9 174°; C6-C8-C9-O10 -88°	0.0
2	C1-O2-C3-C4 74°; O2-C3-C4-N5 -154°; C4-N5-C6-O7 -60°; N5-C6-C8-C9 -71°; C6-C8-C9-O10 -8°	1.5
3	C1-O2-C3-C4 180°; O2-C3-C4-N5 164°; C4-N5-C6-O7 61°; N5-C6-C8-C9 68°; C6-C8-C9-O10 18°	2.2
4	C1-O2-C3-C4 178°; O2-C3-C4-N5 -161°; C4-N5-C6-O7 -61°; N5-C6-C8-C9 -68°; C6-C8-C9-O10 -20°	2.2

C=CCNCBr

conformer	shape	energy above the lowest (kJ/mol)
1	C1-C2-C3-N4 -117°; C2-C3-N4-C5 65°; C3-N4-C5-Br6 63°	0.0
2	C1-C2-C3-N4 -120°; C2-C3-N4-C5 -173°; C3-N4-C5-Br6 -63°	1.5
3	C1-C2-C3-N4 -10°; C2-C3-N4-C5 174°; C3-N4-C5-Br6 63°	3.1
4	C1-C2-C3-N4 -12°; C2-C3-N4-C5 -77°; C3-N4-C5-Br6 -64°	4.7
5	C1-C2-C3-N4 -121°; C2-C3-N4-C5 -176°; C3-N4-C5-Br6 64°	7.1

O=Cc1ccc(C[C@H]2Cc3conc3C2)c(C(=O)O)c1

conformer	shape	energy above the lowest (kJ/mol)
1	O1-C2-C3-C4 0°; C5-C6-C7-C8 96°; C6-C7-C8-C9 173°; C6-C16-C17-O18 13°; C16-C17-O19-H32 -179°	0.0
2	O1-C2-C3-C4 0°; C5-C6-C7-C8 -96°; C6-C7-C8-C9 65°; C6-C16-C17-O18 -12°; C16-C17-O19-H32 179°	0.3
3	O1-C2-C3-C4 180°; C5-C6-C7-C8 101°; C6-C7-C8-C9 180°; C6-C16-C17-O18 4°; C16-C17-O19-H32 -180°	1.5
4	O1-C2-C3-C4 180°; C5-C6-C7-C8 -102°; C6-C7-C8-C9 63°; C6-C16-C17-O18 -2°; C16-C17-O19-H32 180°	2.8
5	O1-C2-C3-C4 -1°; C5-C6-C7-C8 72°; C6-C7-C8-C9 61°; C6-C16-C17-O18 20°; C16-C17-O19-H32 -178°	3.9

NCc1ccccc1CN

conformer	shape	energy above the lowest (kJ/mol)
1	H11-N1-C2-C3 177°; N1-C2-C3-C4 -102°; C7-C8-C9-N10 98°; C8-C9-N10-H21 56°; hydrogen bond N10-H···N1 2.25 Å	0.0
2	H11-N1-C2-C3 176°; N1-C2-C3-C4 -90°; C7-C8-C9-N10 107°; C8-C9-N10-H21 -60°	3.8
3	H11-N1-C2-C3 56°; N1-C2-C3-C4 -90°; C7-C8-C9-N10 -105°; C8-C9-N10-H21 175°	8.0
4	H11-N1-C2-C3 -177°; N1-C2-C3-C4 39°; C7-C8-C9-N10 -108°; C8-C9-N10-H21 175°	8.9
5	H11-N1-C2-C3 -58°; N1-C2-C3-C4 -92°; C7-C8-C9-N10 -92°; C8-C9-N10-H21 -58°	9.6

CS(=O)(=O)[C@H]1C[C@@H]1/C=C\CCO

conformer	shape	energy above the lowest (kJ/mol)
1	C1-S2-C5-C6 -149°; C6-C7-C8-C9 153°; C8-C9-C10-C11 97°; C9-C10-C11-O12 -59°; C10-C11-O12-H26 55°	0.0
2	C1-S2-C5-C6 84°; C6-C7-C8-C9 -150°; C8-C9-C10-C11 97°; C9-C10-C11-O12 -172°; C10-C11-O12-H26 73°; hydrogen bond O12-H···O4 2.11 Å	1.7
3	C1-S2-C5-C6 93°; C6-C7-C8-C9 -126°; C8-C9-C10-C11 -85°; C9-C10-C11-O12 68°; C10-C11-O12-H26 66°; hydrogen bond O12-H···O4 2.05 Å	3.1
4	C1-S2-C5-C6 84°; C6-C7-C8-C9 -129°; C8-C9-C10-C11 -72°; C9-C10-C11-O12 173°; C10-C11-O12-H26 -72°; hydrogen bond O12-H···O4 2.11 Å	4.1
5	C1-S2-C5-C6 80°; C6-C7-C8-C9 -176°; C8-C9-C10-C11 38°; C9-C10-C11-O12 54°; C10-C11-O12-H26 -152°; hydrogen bond O12-H···O3 1.99 Å	8.6